## Effects of one substituent (calculated, isolated molecules, 298.15 K, ±0.03 eV)

### Bond dissociation enthalpy

| substituent | molecule | product | bond dissociation enthalpy (eV) |
| --- | --- | --- | --- |
| methylthio | CSC1CCN(N)C(=O)C1 | CSC1[CH]CN(N)C(=O)C1 + [H] | 4.341 |
| trifluoromethyl | NN1CCC(C(F)(F)F)CC1=O | NN1C[CH]C(C(F)(F)F)CC1=O + [H] | 4.365 |
| methoxycarbonyl | COC(=O)C1CCN(N)C(=O)C1 | COC(=O)C1[CH]CN(N)C(=O)C1 + [H] | 4.367 |
| cyclopropyl | NN1CCC(C2CC2)CC1=O | NN1C[CH]C(C2CC2)CC1=O + [H] | 4.376 |
| cyano | N#CC1CCN(N)C(=O)C1 | N#CC1[CH]CN(N)C(=O)C1 + [H] | 4.376 |

| substituent | molecule | product | bond dissociation enthalpy (eV) |
| --- | --- | --- | --- |
| tert-butyl | CC(C)(C)c1cccc(C(=O)NCS)c1 | CC(C)(C)c1[c]c(C(=O)NCS)ccc1 + [H] | 4.746 |
| isopropyl | CC(C)c1cccc(C(=O)NCS)c1 | CC(C)c1[c]c(C(=O)NCS)ccc1 + [H] | 4.791 |
| dimethylamino | CN(C)c1cccc(C(=O)NCS)c1 | CN(C)c1[c]c(C(=O)NCS)ccc1 + [H] | 4.795 |
| hydroxymethyl | O=C(NCS)c1cccc(CO)c1 | O=C(NCS)c1[c]c(CO)ccc1 + [H] | 4.842 |
| methoxy | COc1cccc(C(=O)NCS)c1 | COc1[c]c(C(=O)NCS)ccc1 + [H] | 4.938 |

### Hydrogenation of the C#C bond to C=C with [H][H]

| substituent | molecule | product | reaction enthalpy (eV) |
| --- | --- | --- | --- |
| nitro | CC(C)(C)CC#CC[N+](=O)[O-] | CC(C)(C)CC=CC[N+](=O)[O-] | -1.776 |
| acetoxy | CC(=O)OCC#CCC(C)(C)C | CC(=O)OCC=CCC(C)(C)C | -1.747 |
| methylthio | CSCC#CCC(C)(C)C | CSCC=CCC(C)(C)C | -1.705 |
| methoxy | COCC#CCC(C)(C)C | COCC=CCC(C)(C)C | -1.701 |
| tert-butyl | CC(C)(C)CC#CCC(C)(C)C | CC(C)(C)CC=CCC(C)(C)C | -1.576 |